Calculated enthalpies of isomers (gas phase, 298.15 K)

C9H10N2O3S (±0.2 kcal/mol)

isomer: ΔH relative to the lowest isomer listed (kcal/mol)
- C[S@](=O)/C=N/Cc1ccc([N+](=O)[O-])cc1: 0.0
- C[S@](=O)/C=N\Cc1ccc([N+](=O)[O-])cc1: 1.3

C12H10F4O (±0.7 kcal/mol)

- C=C(F)CO/C=C\c1ccc(C(F)(F)F)cc1: 0.0
- C=CO[C@H](/C=C/c1ccc(F)cc1)C(F)(F)F: 1.0
- C=C(CO/C=C\c1ccc(F)cc1)C(F)(F)F: 1.3
- C=C[C@H](O/C=C\F)c1ccc(C(F)(F)F)cc1: 9.1

C10H13F3O2Si (±0.7 kcal/mol)

- COCCO[SiH2]c1ccc(C(F)(F)F)cc1: 0.0
- CO[C@](O)(C[SiH3])c1ccc(C(F)(F)F)cc1: 17.1
- O[C@H]([SiH3])[C@H](O)Cc1ccc(C(F)(F)F)cc1: 19.1

C15H22N4O (±0.3 kcal/mol)

- O=C(Nc1cnccn1)N[C@H]1CCC[C@@H]2CCCC[C@H]21: 0.0
- O=C(Nc1cnccn1)N[C@H]1CCC[C@@H]2CCCC[C@@H]21: 2.2
- O=C(Nc1cnccn1)N[C@H]1CCC[C@H]2CCCC[C@H]21: 4.9
- O=C(Nc1cnccn1)N[C@H]1CCC[C@H]2CCCC[C@@H]21: 5.8

C9H14O2 (±0.2 kcal/mol)

- C=CC[C@H](O)[C@@H](O)CC#CC: 0.0
- C=CC[C@H](O)[C@H](O)CC#CC: 0.2

C15H14ClFN4O (±0.3 kcal/mol)

- CCc1coc(NC/C=C\c2[nH]nc3cc(Cl)c(F)nc23)c1: 0.0
- CCc1coc(NC/C=C/c2[nH]nc3cc(Cl)c(F)nc23)c1: 1.0